## Vibrations (calculated, gas phase, harmonic)

### C#Cc1nccc2nccc(N(B(O)O)[C@H](NO)C3CCC3)c12, C15H17BN4O3

Vibrational wavenumbers, cm⁻¹: 24, 40, 61, 82, 92, 103, 112, 124, 134, 143, 154, 168, 178, 196, 240, 270, 296, 324, 340, 350, 361, 372, 410, 425, 443, 473, 476, 495, 506, 514, 538, 545, 559, 612, 640, 645, 654, 667, 672, 702, 710, 758, 786, 818, 823, 829, 862, 884, 897, 908, 919, 940, 963, 986, 994, 999, 1001, 1023, 1036, 1049, 1067, 1068, 1096, 1101, 1127, 1160, 1175, 1204, 1213, 1220, 1252, 1258, 1260, 1266, 1275, 1288, 1301, 1313, 1328, 1344, 1359, 1372, 1378, 1402, 1421, 1437, 1466, 1481, 1484, 1491, 1516, 1524, 1529, 1598, 1613, 1634, 2162, 3047, 3058, 3067, 3068, 3083, 3119, 3130, 3142, 3165, 3190, 3209, 3220, 3459, 3497, 3834, 3872, 3882
Zero-point energy: 828.7 kJ/mol
Entropy at 298.15 K (vibrations below 60 cm^-1 counted as 60): 618.7 J/(mol K)
Rotational constants (GHz): 0.381, 0.223, 0.206

### C#Cc1ncccc1C(=O)Nc1cc[nH]c1, C12H9N3O

Vibrational wavenumbers, cm⁻¹: 13, 50, 78, 92, 108, 166, 188, 228, 292, 328, 360, 367, 424, 455, 469, 510, 556, 572, 596, 631, 637, 643, 650, 673, 696, 730, 741, 789, 792, 821, 840, 841, 901, 912, 987, 991, 1020, 1068, 1082, 1086, 1106, 1161, 1165, 1207, 1253, 1267, 1279, 1317, 1326, 1428, 1450, 1476, 1486, 1520, 1598, 1623, 1625, 1631, 1716, 2164, 3180, 3208, 3223, 3247, 3278, 3319, 3456, 3594, 3701
Zero-point energy: 492.8 kJ/mol
Entropy at 298.15 K (vibrations below 60 cm^-1 counted as 60): 482.0 J/(mol K)
Rotational constants (GHz): 1.269, 0.309, 0.249